Calculated enthalpies of isomers (isolated molecules, 298.15 K)

C20H18N2OS (±0.3 kcal/mol):

| isomer | ΔH relative to the lowest isomer listed (kcal/mol) |
| --- | --- |
| O=C(N[C@@H]1C[C@H](/C=C/c2cccc3ccccc23)C1)c1cscn1 | 0.0 |
| O=C(N[C@@H]1C[C@H](/C=C\c2cccc3ccccc23)C1)c1cscn1 | 0.7 |
| O=C(N[C@@H]1C[C@@H](/C=C/c2cccc3ccccc23)C1)c1cscn1 | 1.1 |
| O=C(N[C@@H]1C[C@@H](/C=C\c2cccc3ccccc23)C1)c1cscn1 | 1.8 |

C10H16N6 (±0.7 kcal/mol):

| isomer | ΔH relative to the lowest isomer listed (kcal/mol) |
| --- | --- |
| c1nc(/N=N/[C@H]2CC[C@@H]3CNCC[C@@H]32)n[nH]1 | 0.0 |
| C(=N\[C@]12CCCN[C@H]1CCC2)/c1nn[nH]n1 | 1.4 |
| C#C[C@H]1[C@H](N)NCN1Cn1ccc(NC)n1 | 30.2 |

C8H11F (±0.4 kcal/mol):

| isomer | ΔH relative to the lowest isomer listed (kcal/mol) |
| --- | --- |
| C=C(C)C1=CCC[C@H]1F | 0.0 |
| C=CC/C=C/C=C/CF | 23.5 |
| FCC1=C[C@H]1C1CCC1 | 62.3 |

C9H16O4 (±0.6 kcal/mol):

| isomer | ΔH relative to the lowest isomer listed (kcal/mol) |
| --- | --- |
| CCC[C@H](C)OC(=O)COC(C)=O | 0.0 |
| CC(=O)OCC(=O)[C@H](O)C(C)(C)C | 10.2 |
| CC[C@H]1CO[C@H](C(=O)OCCO)C1 | 24.2 |
| C=C[C@H](CCO)OC(=O)CCCO | 28.7 |
| COCCC(=O)C[C@H](O)CC(C)=O | 29.7 |
| C=C(C)CC(OC)(OC)OC(C)=O | 33.6 |
| COC(CC(=O)O)(OC)C1CCC1 | 37.8 |
| COC(=O)COCOCC1CCC1 | 52.1 |

C12H12 (±0.2 kcal/mol):

| isomer | ΔH relative to the lowest isomer listed (kcal/mol) |
| --- | --- |
| C#Cc1cccc(/C=C/CC)c1 | 0.0 |
| C#Cc1cccc(/C=C\CC)c1 | 1.9 |

C11H13NO2 (±0.2 kcal/mol):

| isomer | ΔH relative to the lowest isomer listed (kcal/mol) |
| --- | --- |
| C=C(C)/C(COc1ccccc1)=N/O | 0.0 |
| C=C(C)/C(COc1ccccc1)=N\O | 2.4 |

C15H14OS (±0.3 kcal/mol):

| isomer | ΔH relative to the lowest isomer listed (kcal/mol) |
| --- | --- |
| CSc1cccc(/C=C\Oc2ccccc2)c1 | 0.0 |
| CSc1cccc(/C=C/Oc2ccccc2)c1 | 1.0 |

C5H6N2 (±0.3 kcal/mol):

| isomer | ΔH relative to the lowest isomer listed (kcal/mol) |
| --- | --- |
| C=Cn1cccn1 | 0.0 |
| c1[nH]nc2c1CC2 | 25.3 |